**Computed bond lengths and angles (gas phase, atoms numbered as in the SMILES, hydrogens last)**

**COc1cccc([Si](C)(C)C/C=N/O)c1**

bond	length (Å)
C1-O2	1.417
O2-C3	1.358
C3:C4	1.397
C4:C5	1.383
C5:C6	1.396
C6:C7	1.394
C7-Si8	1.870
Si8-C9	1.864
Si8-C10	1.864
Si8-C11	1.897
C11-C12	1.486
C12=N13	1.275
N13-O14	1.415
C7:C15	1.406
C15:C3	1.390

angle	value (degrees)
C1-O2-C3	116.8
O2-C3-C4	115.8
O2-C3-C15	124.3
C4-C3-C15	119.9
C3-C4-C5	119.8
C4-C5-C6	120.5
C5-C6-C7	120.4
C6-C7-Si8	122.3
C6-C7-C15	118.7
Si8-C7-C15	119.0
C7-Si8-C9	109.8
C7-Si8-C10	110.7
C7-Si8-C11	108.4
C9-Si8-C10	111.4

**COc1cccc([Si](C)(C)C/C=N\O)c1**

bond	length (Å)
C1-O2	1.414
O2-C3	1.360
C3:C4	1.395
C4:C5	1.384
C5:C6	1.394
C6:C7	1.396
C7-Si8	1.872
Si8-C9	1.862
Si8-C10	1.865
Si8-C11	1.891
C11-C12	1.485
C12=N13	1.278
N13-O14	1.412
C7:C15	1.403
C15:C3	1.393

angle	value (degrees)
C1-O2-C3	117.0
O2-C3-C4	115.6
O2-C3-C15	124.4
C4-C3-C15	120.0
C3-C4-C5	119.7
C4-C5-C6	120.4
C5-C6-C7	120.6
C6-C7-Si8	120.2
C6-C7-C15	118.7
Si8-C7-C15	121.1
C7-Si8-C9	110.1
C7-Si8-C10	110.0
C7-Si8-C11	107.1
C9-Si8-C10	111.4